Distorted molecules: calculated positions (Å) and forces (kJ/mol/Å, ±0.9); atoms in the order of the SMILES, hydrogens last

C[S@@](=O)CCC(C)(C)C:

Energy above the relaxed shape: 819.5 kJ/mol

25
positions, forces
C 2.013 -3.113 0.773 1362.0 333.7 259.1
S 1.054 -2.098 1.476 -174.3 602.8 648.3
O 1.934 -1.289 2.578 -223.6 -172.3 -313.4
C 0.557 -1.022 0.053 -231.7 -192.1 157.1
C -0.359 -0.016 0.737 -144.7 353.7 91.9
C -0.925 1.209 -0.335 727.2 -705.8 -76.0
C -1.660 2.146 0.260 -761.0 853.4 749.1
C 0.327 1.789 -0.894 262.7 -136.2 -181.4
C -1.518 0.381 -1.366 -753.1 255.7 274.3
H 1.503 -3.579 0.208 -576.2 -606.4 -817.3
H 3.202 -2.495 0.290 -352.8 -135.9 60.0
H 2.628 -3.783 1.343 -55.7 -25.2 109.6
H -0.087 -1.786 -0.597 164.3 177.1 90.9
H 1.434 -0.588 -0.336 87.4 17.6 -84.3
H 0.058 0.592 1.693 -36.3 -173.3 -218.5
H -1.338 -0.445 1.050 85.4 -15.6 -0.4
H -1.385 2.843 1.369 91.5 -202.9 -317.8
H -2.654 1.796 1.061 198.2 33.2 -319.3
H -1.966 3.130 -0.416 30.8 -274.2 138.4
H 0.840 2.277 -0.126 130.9 31.0 145.1
H 1.087 1.051 -1.499 -195.9 154.1 163.1
H 0.204 2.603 -1.551 -84.1 85.3 -128.3
H -2.397 -0.228 -0.880 102.8 119.6 -88.6
H -1.956 1.016 -2.114 -85.8 69.3 -28.4
H -1.155 -0.271 -1.956 432.1 -446.9 -313.1

C[S@@](=O)CC(=O)OC[N+](=O)[O-]:

Energy above the relaxed shape: 116.2 kJ/mol

18
positions, forces
C -1.063 -1.993 -0.716 -2.1 19.4 27.2
S 0.396 -1.433 -1.595 123.3 489.6 1437.0
O 0.286 -1.856 -2.819 -101.4 -532.5 -1495.9
C -0.090 0.337 -1.690 -4.5 25.3 37.5
C -0.207 0.975 -0.348 -5.1 3.1 -24.1
O -1.222 1.256 0.222 -2.2 0.3 8.8
O 1.033 1.180 0.195 2.7 3.3 6.9
C 1.019 1.640 1.503 1.6 -2.1 -3.5
N 0.716 0.514 2.468 -0.4 -2.4 -4.3
O 0.757 0.833 3.641 0.6 1.6 4.9
O 0.463 -0.588 2.022 0.2 1.3 1.0
H -1.948 -1.711 -1.284 -3.0 0.1 0.6
H -0.980 -3.075 -0.662 1.1 -2.6 1.3
H -1.075 -1.567 0.285 -8.1 -4.9 2.1
H 0.703 0.797 -2.276 1.9 -0.5 0.4
H -1.039 0.376 -2.217 -2.8 1.6 0.2
H 0.254 2.386 1.687 -0.4 0.0 0.1
H 2.012 1.991 1.756 -1.4 -0.7 -0.2

C=C/C=C(\C(=O)C(F)F)C(C)(C)C:

Energy above the relaxed shape: 38.5 kJ/mol

27
positions, forces
C -0.574 -0.854 3.690 56.1 3.9 -183.3
C -0.317 -0.099 2.596 -11.7 71.9 87.6
C -0.066 -0.644 1.273 -62.4 26.2 134.9
C 0.142 0.088 0.193 53.1 0.3 -121.1
C 0.172 1.559 0.263 120.0 133.5 21.5
O 1.193 2.236 0.149 -116.1 -82.8 6.0
C -1.134 2.347 0.442 45.6 164.1 -129.2
F -2.211 1.589 0.289 -66.6 -57.8 14.5
F -1.157 2.917 1.664 -7.1 -7.7 29.3
C 0.431 -0.475 -1.195 11.2 -50.2 24.1
C -0.429 0.235 -2.214 -191.7 -52.7 -38.9
C 0.100 -1.972 -1.239 193.4 -140.0 53.6
C 1.914 -0.278 -1.564 -108.5 54.5 -58.6
H -0.582 -1.922 3.593 -7.3 -33.5 9.0
H -0.685 -0.431 4.642 -26.5 48.1 100.0
H -0.289 1.002 2.724 2.4 -76.8 -10.4
H -0.119 -1.701 1.230 14.4 -83.5 -24.9
H -1.185 3.188 -0.318 19.9 -92.1 76.6
H -0.315 -0.251 -3.195 29.4 50.5 15.3
H -1.528 0.088 -1.993 99.9 16.0 3.7
H -0.276 1.312 -2.261 27.7 -1.9 -21.2
H 0.318 -2.389 -2.259 -40.5 46.0 82.2
H 0.828 -2.570 -0.530 -133.1 108.9 -120.2
H -0.919 -2.208 -0.929 3.0 10.0 -17.0
H 2.156 0.777 -1.599 5.8 16.7 -4.5
H 2.541 -0.729 -0.848 74.9 -64.3 73.0
H 2.074 -0.705 -2.552 14.7 -7.3 -2.0

CO[C@@H](O)[C@H](O)COC(F)(F)F:

Energy above the relaxed shape: 316.1 kJ/mol

21
positions, forces
C 0.342 -2.569 -1.891 -409.7 -728.9 -185.3
O 0.360 -2.115 -0.688 35.9 272.1 521.7
C -0.032 -0.795 -0.563 -72.6 195.6 88.8
O -1.392 -0.659 -0.933 -68.2 -251.5 394.2
C 0.280 -0.265 0.953 -673.1 -367.6 -331.9
O -0.584 -1.120 1.703 8.1 30.0 105.7
C -0.186 1.071 1.190 -322.7 -24.9 -853.8
O 0.688 1.838 0.329 -128.6 323.8 121.0
C 0.409 3.240 0.476 -110.7 -201.1 -107.6
F -0.884 3.576 0.186 69.1 -84.3 38.6
F 0.653 3.748 1.660 23.8 -42.9 64.0
F 1.133 3.822 -0.404 127.5 85.5 -101.5
H 1.002 -2.280 -2.526 392.0 330.3 -393.4
H -0.684 -2.699 -2.407 134.5 53.2 88.4
H 0.761 -3.625 -1.806 -95.6 57.8 -1.0
H 0.402 -0.101 -1.214 146.1 50.6 -128.7
H -1.761 -1.264 -0.126 27.0 205.9 -264.7
H 1.230 -0.372 1.074 566.4 -86.2 130.8
H -0.296 -2.031 1.676 36.6 -9.0 -16.1
H -1.321 1.196 0.812 244.6 -32.7 86.3
H -0.107 1.340 2.082 69.4 224.5 744.4